Calculated forces (±9 meV/Å), one bond to hydrogen stretched or pressed. Atoms in the order of the SMILES, hydrogens last

molecule,bond,relaxed length (Å),length (Å),"force on H, away from its neighbour (meV/Å)",energy above the relaxed shape (meV)
N#Cc1ccc(CC(=O)C[C@@H](O)Br)cc1,C5–H17,1.082,0.995,3906,156
C[Si](C)(C)/C=N/COc1ccccc1,C3–H20,1.092,1.201,-2635,160
N#CC/C(=N\O)c1ccccc1,O6–H15,0.959,1.152,-5214,625
C[S@@](=O)[C@H](Cl)CCc1ccc([N+](=O)[O-])cc1,C4–H20,1.091,1.308,-3913,526
CC(=O)O[C@@H]1C[C@H]1/C=C/CCO,C5–H16,1.080,1.295,-4110,544
CC(=O)O[C@@H]1O[C@H]1Cc1ccccc1,C13–H25,1.081,1.189,-2785,166